Electron affinities of radicals, computed (isolated molecules, 298.15 K, from a machine-learned potential, ±0.03 eV)

{"radical": "CC(C)([CH]C(N)=O)CC(=O)Nc1cscn1", "anion": "CC(C)([CH-]C(N)=O)CC(=O)Nc1cscn1", "electron_affinity_ev": 2.244}
{"radical": "CC(C)(CC([NH])=O)CC(=O)Nc1cscn1", "anion": "CC(C)(CC([NH-])=O)CC(=O)Nc1cscn1", "electron_affinity_ev": 3.669}
{"radical": "CC(C)([CH]C(=O)Nc1cscn1)CC(N)=O", "anion": "CC(C)([CH-]C(=O)Nc1cscn1)CC(N)=O", "electron_affinity_ev": 2.377}
{"radical": "CC(C)(CC(N)=O)CC(=O)[N]c1cscn1", "anion": "CC(C)(CC(N)=O)CC(=O)[N-]c1cscn1", "electron_affinity_ev": 3.375}